Computed conformers (isolated molecules, atoms numbered as in the SMILES, hydrogens last, ±0.4 kJ/mol)

**C[C@@H]1CCC[C@H](S)[C@H](C(=O)O)C1**

conformer	shape	relative energy (kJ/mol)
1	C5-C6-S7-H24 164°; C6-C8-C9-O10 18°; C8-C9-O11-H26 -176°	0.0
2	C5-C6-S7-H24 -59°; C6-C8-C9-O10 -35°; C8-C9-O11-H26 176°	0.8
3	C5-C6-S7-H24 -177°; C6-C8-C9-O10 -70°; C8-C9-O11-H26 -179°	4.1
4	C5-C6-S7-H24 -37°; C6-C8-C9-O10 7°; C8-C9-O11-H26 -177°	6.9
5	C5-C6-S7-H24 63°; C6-C8-C9-O10 -121°; C8-C9-O11-H26 -178°	7.9

**C[C@@H]1CCC[C@@H](Sc2ccc3c(c2)NC[C@@]3(F)[P@](C)CCl)O1**

conformer	shape	relative energy (kJ/mol)
1	C5-C6-S7-C8 -162°; C6-S7-C8-C9 159°; C15-C16-P18-C19 163°; C16-P18-C20-Cl21 -92°; C1 on C2 equatorial; S7 on C6 axial	0.0
2	C5-C6-S7-C8 -161°; C6-S7-C8-C9 -27°; C15-C16-P18-C19 -78°; C16-P18-C20-Cl21 171°; C1 on C2 equatorial; S7 on C6 axial	0.8
3	C5-C6-S7-C8 -169°; C6-S7-C8-C9 103°; C15-C16-P18-C19 41°; C16-P18-C20-Cl21 67°; C1 on C2 equatorial; S7 on C6 axial	1.0
4	C5-C6-S7-C8 -170°; C6-S7-C8-C9 103°; C15-C16-P18-C19 169°; C16-P18-C20-Cl21 69°; C1 on C2 equatorial; S7 on C6 axial	1.3
5	C5-C6-S7-C8 -163°; C6-S7-C8-C9 -22°; C15-C16-P18-C19 -62°; C16-P18-C20-Cl21 170°; C1 on C2 equatorial; S7 on C6 axial	6.2

**C[C@@H]1CCC[C@@H](Sc2ccc3c(c2)NC[C@]3(F)[P@@](C)CCl)O1**

conformer	shape	relative energy (kJ/mol)
1	C5-C6-S7-C8 -178°; C6-S7-C8-C9 69°; C15-C16-P18-C19 86°; C16-P18-C20-Cl21 -56°; C1 on C2 equatorial; S7 on C6 axial	0.0
2	C5-C6-S7-C8 -176°; C6-S7-C8-C9 74°; C15-C16-P18-C19 -164°; C16-P18-C20-Cl21 92°; C1 on C2 equatorial; S7 on C6 axial	1.8
3	C5-C6-S7-C8 -72°; C6-S7-C8-C9 108°; C15-C16-P18-C19 86°; C16-P18-C20-Cl21 -56°; C1 on C2 equatorial; S7 on C6 axial	7.2
4	C5-C6-S7-C8 -175°; C6-S7-C8-C9 74°; C15-C16-P18-C19 75°; C16-P18-C20-Cl21 98°; C1 on C2 equatorial; S7 on C6 axial	7.5
5	C5-C6-S7-C8 -89°; C6-S7-C8-C9 16°; C15-C16-P18-C19 -40°; C16-P18-C20-Cl21 -65°; C1 on C2 equatorial; S7 on C6 axial	10.1

**C[C@@H]1CCC[C@@H](Sc2ccc3c(c2)NC[C@]3(F)[P@](C)CCl)O1**

conformer	shape	relative energy (kJ/mol)
1	C5-C6-S7-C8 -162°; C6-S7-C8-C9 157°; C15-C16-P18-C19 -67°; C16-P18-C20-Cl21 177°; C1 on C2 equatorial; S7 on C6 axial	0.0
2	C5-C6-S7-C8 -169°; C6-S7-C8-C9 103°; C15-C16-P18-C19 -69°; C16-P18-C20-Cl21 178°; C1 on C2 axial; S7 on C6 equatorial	9.1
3	C5-C6-S7-C8 52°; C6-S7-C8-C9 68°; C15-C16-P18-C19 -68°; C16-P18-C20-Cl21 179°; C1 on C2 axial; S7 on C6 equatorial	9.7
4	C5-C6-S7-C8 53°; C6-S7-C8-C9 66°; C15-C16-P18-C19 51°; C16-P18-C20-Cl21 172°; C1 on C2 axial; S7 on C6 equatorial	10.9
5	C5-C6-S7-C8 -171°; C6-S7-C8-C9 73°; C15-C16-P18-C19 51°; C16-P18-C20-Cl21 173°; C1 on C2 axial; S7 on C6 equatorial	11.5

**C[C@@H]1CCC[C@H](Sc2nnon2)[C@H]1OC(F)(F)F**

conformer	shape	relative energy (kJ/mol)
1	C5-C6-S7-C8 -65°; C6-S7-C8-N9 179°; C6-C13-O14-C15 -122°; C13-O14-C15-F16 -180°; C1 on C2 equatorial; S7 on C6 equatorial; O14 on C13 equatorial	0.0
2	C5-C6-S7-C8 74°; C6-S7-C8-N9 -176°; C6-C13-O14-C15 -121°; C13-O14-C15-F16 -64°; C1 on C2 equatorial; S7 on C6 equatorial; O14 on C13 equatorial	1.1
3	C5-C6-S7-C8 157°; C6-S7-C8-N9 -36°; C6-C13-O14-C15 -124°; C13-O14-C15-F16 59°; C1 on C2 equatorial; S7 on C6 equatorial; O14 on C13 equatorial	2.8
4	C5-C6-S7-C8 70°; C6-S7-C8-N9 19°; C6-C13-O14-C15 -121°; C13-O14-C15-F16 -63°; C1 on C2 equatorial; S7 on C6 equatorial; O14 on C13 equatorial	4.6

**C[C@@H]1CCC[C@@H]([Si](C)(C)C)CC[C@@H]1SCc1ccccc1**

conformer	shape	relative energy (kJ/mol)
1	C5-C6-Si7-C8 -172°; C12-C13-S14-C15 71°; C13-S14-C15-C16 56°; S14-C15-C16-C17 59°	0.0
2	C5-C6-Si7-C8 -53°; C12-C13-S14-C15 131°; C13-S14-C15-C16 -53°; S14-C15-C16-C17 122°	1.5
3	C5-C6-Si7-C8 62°; C12-C13-S14-C15 121°; C13-S14-C15-C16 -56°; S14-C15-C16-C17 119°	6.1
4	C5-C6-Si7-C8 64°; C12-C13-S14-C15 66°; C13-S14-C15-C16 55°; S14-C15-C16-C17 58°	6.8
5	C5-C6-Si7-C8 -176°; C12-C13-S14-C15 63°; C13-S14-C15-C16 56°; S14-C15-C16-C17 57°	6.9